Reaction enthalpies from bond strengths, calculated (isolated molecules, 298.15 K, bond dissociation enthalpies in kcal/mol, ±0.5 kcal/mol):

N=CCc1ccco1 + chloromethane, CCl → CN=CCc1ccco1 + hydrogen chloride, Cl
Broken: N-H in N=CCc1ccco1 90.0, C-Cl in chloromethane, CCl 83.6
Formed: N-C in CN=CCc1ccco1 74.6, H-Cl in hydrogen chloride, Cl 103.0
ΔH = 173.6 - 177.6 = -4.0 kcal/mol